## Calculated bonds broken and formed (gas phase, 298.15 K, bond dissociation enthalpies in kJ/mol, machine-learned potential, ±2 kJ/mol)

O=C(OCC(F)(F)F)C(O)[N+](=O)[O-] + hydrogen ([H][H]) -> COC(=O)C(O)[N+](=O)[O-] + fluoroform (FC(F)F): ΔH -33.2 kJ/mol
  broken: C-C in O=C(OCC(F)(F)F)C(O)[N+](=O)[O-] 399.4, H-H in hydrogen ([H][H]) 435.4
  formed: C-H in COC(=O)C(O)[N+](=O)[O-] 421.9, C-H in fluoroform (FC(F)F) 446.1

CCCC(=O)CO + chloromethane (CCl) -> ethane (CC) + O=C(CO)CCCl: ΔH -2.9 kJ/mol
  broken: C-C in CCCC(=O)CO 375.8, C-Cl in chloromethane (CCl) 349.7
  formed: C-C in ethane (CC) 376.5, C-Cl in O=C(CO)CCCl 351.9

CC(C)CS(=O)(=O)NCCO + hydrogen bromide (Br) -> CC(C)CS(=O)(=O)NCBr + methanol (CO): ΔH 32.8 kJ/mol
  broken: C-C in CC(C)CS(=O)(=O)NCCO 349.5, Br-H in hydrogen bromide (Br) 364.7
  formed: C-Br in CC(C)CS(=O)(=O)NCBr 279.8, C-H in methanol (CO) 401.6